## Reaction energies, computed (gas phase, 298.15 K, ±0.4 to 1 kcal/mol)

reaction	reaction enthalpy (kcal/mol)
NCCO[SiH3] + chlorine, ClCl ⇌ NCC(Cl)O[SiH3] + hydrogen chloride, Cl	-34.1
NCCO[SiH3] + methane, C ⇌ CCO[SiH3] + methylamine, CN	5.3
NCO[SiH3] + chlorine, ClCl ⇌ NC(Cl)O[SiH3] + hydrogen chloride, Cl	-34.1
NC[SiH2]OCCc1ccccc1 + chlorine, ClCl ⇌ NC(Cl)[SiH2]OCCc1ccccc1 + hydrogen chloride, Cl	-32.7
NC[SiH2]OCCc1ccccc1 + methane, C ⇌ CCO[SiH2]CN + toluene, Cc1ccccc1	4.6
NC[SiH2]OC[N+](=O)[O-] + chlorine, ClCl ⇌ NC(Cl)[SiH2]OC[N+](=O)[O-] + hydrogen chloride, Cl	-34.0
NC[SiH2]OC[N+](=O)[O-] + 3 hydrogen, [H][H] ⇌ NCO[SiH2]CN + 2 water, O	-105.9
Nc1ccc([SiH2]OCCc2ccccc2)cc1 + chlorine, ClCl ⇌ Nc1ccc([SiH2]OCCc2cccc(Cl)c2)cc1 + hydrogen chloride, Cl	-30.5
Nc1ccc([SiH2]OCCc2ccccc2)cc1 + chlorine, ClCl ⇌ Nc1ccc([SiH2]OCC(Cl)c2ccccc2)cc1 + hydrogen chloride, Cl	-29.3
O=C(O)CCO[SiH2]CF + methylamine, CN ⇌ CNC(=O)CCO[SiH2]CF + water, O	-6.2
O=C(O)CCO[SiH2]CF ⇌ CCO[SiH2]CF + carbon dioxide, O=C=O	-6.5
O=C(O)CCO[SiH2]c1ccc(Cl)cc1 + chlorine, ClCl ⇌ O=C(O)CC(Cl)O[SiH2]c1ccc(Cl)cc1 + hydrogen chloride, Cl	-32.7
O=C(O)CCO[SiH2]c1ccc(Cl)cc1 + methane, C ⇌ propionic acid, CCC(=O)O + CO[SiH2]c1ccc(Cl)cc1	6.4
O=C(O)CCO[SiH3] + chlorine, ClCl ⇌ O=C(O)C(Cl)CO[SiH3] + hydrogen chloride, Cl	-25.3
O=C(O)CCO[SiH3] + methane, C ⇌ acetic acid, CC(=O)O + CCO[SiH3]	1.9